## Bond dissociation enthalpies (calculated, gas phase, 298.15 K, some bonds left out, from a machine-learned potential, ±0.5 kcal/mol)

### COCOC(=O)C(N)Br

bond	radicals formed	bond dissociation enthalpy (kcal/mol)
C-O	methyl radical, [CH3] + NC(Br)C(=O)OC[O]	83.3
C-O	methoxy radical, C[O] + [CH2]OC(=O)C(N)Br	89.5
C-O	[CH2]OC + NC(Br)C([O])=O	93.1
C-O	COC[O] + NC(Br)[C]=O	98.4
C-C	COCO[C]=O + N[CH]Br	87.6
C-N	COCOC(=O)[CH]Br + amino radical, [NH2]	85.4
C-Br	COCOC(=O)[CH]N + bromine atom, [Br]	53.9
C-H	[CH2]OCOC(=O)C(N)Br + hydrogen atom, [H]	98.7
C-H	CO[CH]OC(=O)C(N)Br + hydrogen atom, [H]	98.3
C-H	COCOC(=O)[C](N)Br + hydrogen atom, [H]	86.5
N-H	COCOC(=O)C([NH])Br + hydrogen atom, [H]	104.8

### COCOC(=O)C(N)C(=O)OC

bond	radicals formed	bond dissociation enthalpy (kcal/mol)
C-O	methyl radical, [CH3] + COC(=O)C(N)C(=O)OC[O]	83.0
C-O	methoxy radical, C[O] + [CH2]OC(=O)C(N)C(=O)OC	89.2
C-O	COC[O] + COC(=O)C(N)[C]=O	95.8
C-C	COCO[C]=O + COC(=O)[CH]N	70.0
C-N	COCOC(=O)[CH]C(=O)OC + amino radical, [NH2]	82.6
C-C	COCOC(=O)[CH]N + CO[C]=O	71.6
C-O	COCOC(=O)C(N)[C]=O + methoxy radical, C[O]	99.7
C-H	[CH2]OCOC(=O)C(N)C(=O)OC + hydrogen atom, [H]	98.4
C-H	CO[CH]OC(=O)C(N)C(=O)OC + hydrogen atom, [H]	98.4
C-H	COCOC(=O)[C](N)C(=O)OC + hydrogen atom, [H]	75.7
N-H	COCOC(=O)C([NH])C(=O)OC + hydrogen atom, [H]	101.9
C-H	[CH2]OC(=O)C(N)C(=O)OCOC + hydrogen atom, [H]	99.5